Reaction enthalpies from bond strengths, calculated (isolated molecules, 298.15 K, bond dissociation enthalpies in kJ/mol, machine-learned potential, ±2 kJ/mol):

CN(C)c1cccc(CO)c1 + [H][H] → CNc1cccc(CO)c1 + C; broken N-C in CN(C)c1cccc(CO)c1 292, H-H in [H][H] 435; formed N-H in CNc1cccc(CO)c1 371, C-H in C 438; ΔH 727 - 809 = -82 kJ/mol